## Enthalpies of homolysis, computed (gas phase, 298.15 K, from a machine-learned potential, ±0.02 eV)

### SC=CC1CCC1

bond: radicals formed, enthalpy of homolysis (eV)
S-H: [S]C=CC1CCC1 + hydrogen atom ([H]), 3.428
C-H: SC=C[C]1CCC1 + hydrogen atom ([H]), 3.594
C-S: sulfanyl radical ([SH]) + [CH]=CC1CCC1, 3.763
C-H: SC=CC1C[CH]C1 + hydrogen atom ([H]), 4.351
C-H: SC=CC1[CH]CC1 + hydrogen atom ([H]), 4.365
C-C: [CH]=CS + [CH]1CCC1, 4.436
C-H: S[C]=CC1CCC1 + hydrogen atom ([H]), 4.534
C-H: SC=[C]C1CCC1 + hydrogen atom ([H]), 4.670

### OCCCCBr

C-Br: [CH2]CCCO + bromine atom ([Br]), 3.122
C-C: [CH2]O + [CH2]CCBr, 3.774
C-C: [CH2]CO + [CH2]CBr, 3.811
C-C: [CH2]CCO + [CH2]Br, 3.920
C-O: hydroxyl radical ([OH]) + [CH2]CCCBr, 4.094
C-H: O[CH]CCCBr + hydrogen atom ([H]), 4.107
C-H: OCC[CH]CBr + hydrogen atom ([H]), 4.132
C-H: OCCC[CH]Br + hydrogen atom ([H]), 4.278
C-H: OC[CH]CCBr + hydrogen atom ([H]), 4.324
O-H: [O]CCCCBr + hydrogen atom ([H]), 4.564

### CC(=O)C=Cc1ccc([N+](=O)[O-])cc1

C-N: CC(=O)C=Cc1cc[c]cc1 + O=[N+][O-], 3.170
C-C: methyl radical ([CH3]) + O=[C]C=Cc1ccc([N+](=O)[O-])cc1, 3.366
C-H: [CH2]C(=O)C=Cc1ccc([N+](=O)[O-])cc1 + hydrogen atom ([H]), 4.152
C-C: acetyl radical (C[C]=O) + [CH]=Cc1ccc([N+](=O)[O-])cc1, 4.155
C-H: CC(=O)C=[C]c1ccc([N+](=O)[O-])cc1 + hydrogen atom ([H]), 4.427
C-H: CC(=O)[C]=Cc1ccc([N+](=O)[O-])cc1 + hydrogen atom ([H]), 4.760
C-H: CC(=O)C=Cc1[c]cc([N+](=O)[O-])cc1 + hydrogen atom ([H]), 4.893
C-H: CC(=O)C=Cc1c[c]c([N+](=O)[O-])cc1 + hydrogen atom ([H]), 5.017
C-C: [CH]=CC(C)=O + O=[N+]([O-])c1cc[c]cc1, 5.067

### [N-]=[N+]=NC(=O)CCC(=O)O

C-N: [N]=[N+]=[N-] + O=[C]CCC(=O)O, 3.441
C-C: [CH2]C(=O)N=[N+]=[N-] + [CH2]C(=O)O, 3.579
C-C: [N-]=[N+]=N[C]=O + [CH2]CC(=O)O, 3.945
C-C: [CH2]CC(=O)N=[N+]=[N-] + O=[C]O, 4.064
C-H: [N-]=[N+]=NC(=O)[CH]CC(=O)O + hydrogen atom ([H]), 4.097
C-H: [N-]=[N+]=NC(=O)C[CH]C(=O)O + hydrogen atom ([H]), 4.155
C-O: [N-]=[N+]=NC(=O)CC[C]=O + hydroxyl radical ([OH]), 4.785
O-H: [N-]=[N+]=NC(=O)CCC([O])=O + hydrogen atom ([H]), 4.807

### CCc1cc(N)nc(N)c1

C-C: methyl radical ([CH3]) + [CH2]c1cc(N)nc(N)c1, 3.441
C-H: C[CH]c1cc(N)nc(N)c1 + hydrogen atom ([H]), 3.852
N-H: CCc1cc([NH])nc(N)c1 + hydrogen atom ([H]), 4.043
C-H: [CH2]Cc1cc(N)nc(N)c1 + hydrogen atom ([H]), 4.408
C-C: ethyl radical ([CH2]C) + Nc1c[c]cc(N)n1, 4.433
C-N: CCc1c[c]nc(N)c1 + amino radical ([NH2]), 4.555
C-H: CCc1[c]c(N)nc(N)c1 + hydrogen atom ([H]), 4.963

### CC(=O)OC(N)C(=O)NC[N+](=O)[O-]

C-N: [CH2]NC(=O)C(N)OC(C)=O + O=[N+][O-], 2.330
C-O: CC([O])=O + N[CH]C(=O)NC[N+](=O)[O-], 3.200
C-N: CC(=O)O[CH]C(=O)NC[N+](=O)[O-] + amino radical ([NH2]), 3.672
C-C: CC(=O)O[CH]N + O=[C]NC[N+](=O)[O-], 3.784
C-H: CC(=O)OC(N)C(=O)N[CH][N+](=O)[O-] + hydrogen atom ([H]), 3.871
C-H: CC(=O)O[C](N)C(=O)NC[N+](=O)[O-] + hydrogen atom ([H]), 3.942
C-C: methyl radical ([CH3]) + NC(O[C]=O)C(=O)NC[N+](=O)[O-], 4.143
C-H: [CH2]C(=O)OC(N)C(=O)NC[N+](=O)[O-] + hydrogen atom ([H]), 4.287
C-N: CC(=O)OC(N)[C]=O + [NH]C[N+](=O)[O-], 4.313
C-N: CC(=O)OC(N)C([NH])=O + [CH2][N+](=O)[O-], 4.315
C-O: acetyl radical (C[C]=O) + NC([O])C(=O)NC[N+](=O)[O-], 4.335
N-H: CC(=O)OC([NH])C(=O)NC[N+](=O)[O-] + hydrogen atom ([H]), 4.503
N-H: CC(=O)OC(N)C(=O)[N]C[N+](=O)[O-] + hydrogen atom ([H]), 4.889